## Proton affinities, calculated (isolated molecules, 298.15 K, machine-learned potential, ±0.02 eV)

### CP(C)CC(=O)C(F)(F)F

ion formed: atom, proton affinity (eV)
- C[PH+](C)CC(=O)C(F)(F)F: P, 9.502
- CP(C)CC(=[OH+])C(F)(F)F: O, 8.174

### C=CCC(C=C)OC=Cc1ccncc1

- C=CCC(C=C)OC=Cc1cc[nH+]cc1: N, 10.313
- C=CCC(C=C)[OH+]C=Cc1ccncc1: O, 8.448